# Conformers (computed, gas phase, atoms numbered as in the SMILES, hydrogens last, from a machine-learned potential, ±0.004 eV)

## COC(=O)c1ccc(/C=C\c2cnc3ccccc3n2)cc1

{"conformer": "1", "shape": "C1-O2-C3-O4 0°; O2-C3-C5-C6 0°; C7-C8-C9-C10 -42°; C9-C10-C11-C12 -37°", "energy_above_the_lowest_ev": 0.000}
{"conformer": "2", "shape": "C1-O2-C3-O4 -1°; O2-C3-C5-C6 0°; C7-C8-C9-C10 -41°; C9-C10-C11-C12 -40°", "energy_above_the_lowest_ev": 0.001}
{"conformer": "3", "shape": "C1-O2-C3-O4 0°; O2-C3-C5-C6 0°; C7-C8-C9-C10 142°; C9-C10-C11-C12 -39°", "energy_above_the_lowest_ev": 0.004}
{"conformer": "4", "shape": "C1-O2-C3-O4 0°; O2-C3-C5-C6 -3°; C7-C8-C9-C10 138°; C9-C10-C11-C12 -38°", "energy_above_the_lowest_ev": 0.005}

## COC(=O)c1ncc(N(C)C)cc1NC(=O)c1ccccn1

{"conformer": "1", "shape": "C1-O2-C3-O4 0°; O2-C3-C5-N6 -1°; C7-C8-N9-C10 -17°; C12-C13-N14-C15 0°; C13-N14-C15-O16 0°; hydrogen bond N14-H···O4 1.86 Å", "energy_above_the_lowest_ev": 0.000}
{"conformer": "2", "shape": "C1-O2-C3-O4 1°; O2-C3-C5-N6 -168°; C7-C8-N9-C10 -167°; C12-C13-N14-C15 -5°; C13-N14-C15-O16 1°; hydrogen bond N14-H···N22 2.13 Å", "energy_above_the_lowest_ev": 0.144}